**Reaction energies, computed (isolated molecules, 298.15 K, from a machine-learned potential, ±0.7 kcal/mol)**

{"reaction": "CCC(C)C1CC(=O)NC1=O ⇌ O=C1CC(C2CCC2)C(=O)N1 + [H][H]", "heat_of_reaction_kcal_per_mol": 35.2, "gibbs_energy_of_reaction_kcal_per_mol": 27.6}
{"reaction": "O=C1CC(C2CCC2Cl)C(=O)N1 + Cl ⇌ O=C1CC(C2CCC2)C(=O)N1 + ClCl", "heat_of_reaction_kcal_per_mol": 32.6, "gibbs_energy_of_reaction_kcal_per_mol": 31.7}
{"reaction": "O=C1NC(=O)C(C2CCC2)C1Cl + Cl ⇌ O=C1CC(C2CCC2)C(=O)N1 + ClCl", "heat_of_reaction_kcal_per_mol": 24.9, "gibbs_energy_of_reaction_kcal_per_mol": 24.1}
{"reaction": "CCCCC1CC(=O)NC1=O ⇌ O=C1CC(C2CCC2)C(=O)N1 + [H][H]", "heat_of_reaction_kcal_per_mol": 34.1, "gibbs_energy_of_reaction_kcal_per_mol": 27.1}
{"reaction": "O=C1CC(C(O)CO)C(=O)N1 ⇌ O=C1CC(C2CO2)C(=O)N1 + O", "heat_of_reaction_kcal_per_mol": 25.7, "gibbs_energy_of_reaction_kcal_per_mol": 14.1}
{"reaction": "O=C1CC(C2(Cl)CO2)C(=O)N1 + Cl ⇌ O=C1CC(C2CO2)C(=O)N1 + ClCl", "heat_of_reaction_kcal_per_mol": 30.9, "gibbs_energy_of_reaction_kcal_per_mol": 30.2}
{"reaction": "O=C1CC(C2OC2Cl)C(=O)N1 + Cl ⇌ O=C1CC(C2CO2)C(=O)N1 + ClCl", "heat_of_reaction_kcal_per_mol": 30.0, "gibbs_energy_of_reaction_kcal_per_mol": 29.4}